A molecule relaxed and distorted: calculated positions (pm); atoms in the order of the SMILES, hydrogens last

# OCCC[C@@H](Br)c1ccco1

Relaxed:
atom x y z
O1 206.4 18.6 114.9
C2 179.9 -120.6 127.7
C3 45.6 -162.1 70.2
C4 33.1 -150.3 -81.7
C5 40.8 -7.1 -132.8
Br6 18.5 -10.6 -329.2
C7 -59.8 83.0 -73.8
C8 -51.3 208.0 -21.1
C9 -183.4 242.4 22.3
C10 -261.2 135.5 -7.3
O11 -187.6 37.1 -65.5
H12 133.2 66.3 154.7
H13 185.5 -150.5 232.7
H14 260.8 -170.6 74.7
H15 -33.7 -104.4 118.7
H16 28.4 -266.4 97.6
H17 111.8 -208.3 -130.1
H18 -62.3 -192.5 -113.2
H19 139.1 36.1 -117.8
H20 37.8 268.1 -15.5
H21 -215.7 333.8 68.5
H22 -365.6 114.3 5.9

1661 zJ higher:
atom x y z
O1 209.4 23.0 131.9
C2 169.7 -129.1 143.6
C3 64.6 -172.4 68.7
C4 37.0 -150.3 -94.2
C5 49.9 -2.6 -149.4
Br6 21.9 -1.3 -319.0
C7 -53.7 83.7 -85.6
C8 -49.7 227.4 -27.8
C9 -175.7 228.2 17.7
C10 -254.7 133.5 2.7
O11 -197.0 42.8 -70.2
H12 140.3 75.3 148.2
H13 190.8 -151.0 240.5
H14 259.8 -174.6 63.9
H15 -32.0 -102.8 138.4
H16 19.1 -273.0 109.2
H17 91.8 -200.7 -128.3
H18 -80.6 -189.2 -120.7
H19 128.2 26.2 -114.0
H20 36.2 265.0 -13.6
H21 -225.5 319.3 74.1
H22 -365.3 121.2 15.7